**Bond lengths and angles, computed (isolated molecules, atoms numbered as in the SMILES, hydrogens last)**

CS[C@@H]1CC[C@H]2CC[C@H](OCNN)C[C@@H]2C1

bond     length (Å)
C1-S2    1.801
S2-C3    1.812
C3-C4    1.525
C4-C5    1.525
C5-C6    1.524
C6-C7    1.524
C7-C8    1.525
C8-C9    1.521
C9-O10   1.423
O10-C11  1.420
C11-N12  1.435
N12-N13  1.426
C9-C14   1.516
C14-C15  1.525
C15-C16  1.526
C16-C3   1.524
C15-C6   1.530

angle       value (degrees)
C1-S2-C3    100.4
S2-C3-C4    107.9
S2-C3-C16   113.0
C4-C3-C16   110.6
C3-C4-C5    110.9
C4-C5-C6    111.9
C5-C6-C7    112.1
C5-C6-C15   110.5
C7-C6-C15   110.5
C6-C7-C8    111.5
C7-C8-C9    110.9
C8-C9-O10   110.9
C8-C9-C14   111.0
O10-C9-C14  108.1

CCC[C@@H](O)CC=O

bond   length (Å)
C1-C2  1.523
C2-C3  1.525
C3-C4  1.517
C4-O5  1.418
C4-C6  1.521
C6-C7  1.500
C7=O8  1.211

angle     value (degrees)
C1-C2-C3  113.5
C2-C3-C4  113.8
C3-C4-O5  107.6
C3-C4-C6  111.3
O5-C4-C6  110.6
C4-C6-C7  113.5
C6-C7-O8  124.1

C[C@@H](CNO)C1CCCC1

bond    length (Å)
C1-C2   1.524
C2-C3   1.524
C3-N4   1.460
N4-O5   1.442
C2-C6   1.526
C6-C7   1.547
C7-C8   1.545
C8-C9   1.531
C9-C10  1.524
C10-C6  1.532

angle      value (degrees)
C1-C2-C3   110.5
C1-C2-C6   112.0
C3-C2-C6   110.2
C2-C3-N4   112.1
C3-N4-O5   106.8
C2-C6-C7   114.1
C2-C6-C10  114.7
C7-C6-C10  103.9
C6-C7-C8   106.4
C7-C8-C9   105.1
C8-C9-C10  103.0
C9-C10-C6  103.2

N[C@@H]1CCCC[C@@H]1O

bond   length (Å)
N1-C2  1.465
C2-C3  1.521
C3-C4  1.525
C4-C5  1.525
C5-C6  1.525
C6-C7  1.518
C7-O8  1.416
C7-C2  1.529

angle     value (degrees)
N1-C2-C3  109.6
N1-C2-C7  107.5
C3-C2-C7  111.1
C2-C3-C4  111.2
C3-C4-C5  110.7
C4-C5-C6  110.7
C5-C6-C7  111.7
C6-C7-O8  108.5
C6-C7-C2  111.5
O8-C7-C2  110.0